Electron affinities of radicals (computed, isolated molecules, 298.15 K, ±2 kJ/mol)

radical: anion | electron affinity (kJ/mol)
[CH2]C(=O)c1csc(S(C)(=O)=O)n1: [CH2-]C(=O)c1csc(S(C)(=O)=O)n1 | 241
[CH2]S(=O)(=O)c1nc(C(C)=O)cs1: [CH2-]S(=O)(=O)c1nc(C(C)=O)cs1 | 283